Calculated acidities (gas phase, 298.15 K, ±0.5 kcal/mol)

OCC1Cc2nc(Cl)oc21:

{"ion_formed": "[O-]CC1Cc2nc(Cl)oc21", "atom": "O", "deprotonation_enthalpy_kcal_per_mol": 364.0}

CC(=O)CC=NCCN:

{"ion_formed": "CC(=O)[CH-]C=NCCN", "atom": "C", "deprotonation_enthalpy_kcal_per_mol": 343.7}
{"ion_formed": "[CH2-]C(=O)CC=NCCN", "atom": "C", "deprotonation_enthalpy_kcal_per_mol": 360.1}
{"ion_formed": "CC(=O)CC=NCC[NH-]", "atom": "N", "deprotonation_enthalpy_kcal_per_mol": 380.5}